Calculated reaction energies (gas phase, 298.15 K, ±3 kJ/mol)

| reaction | heat of reaction (kJ/mol) | ΔG (kJ/mol) |
| --- | --- | --- |
| Nc1cc(Cl)oc1S + hydrogen chloride (Cl) -> Nc1ccoc1S + chlorine (ClCl) | 112 | 111 |
| Nc1cc([N+](=O)[O-])oc1S + water (O) -> Nc1ccoc1S + nitric acid (O[N+](=O)[O-]) | 106 | 101 |
| Nc1c([N+](=O)[O-])coc1S + water (O) -> Nc1ccoc1S + nitric acid (O[N+](=O)[O-]) | 122 | 115 |
| Nc1c(Cl)coc1S + hydrogen chloride (Cl) -> Nc1ccoc1S + chlorine (ClCl) | 112 | 111 |